Conformers of CSC/C=C/C(=O)CCc1ccccc1 (calculated, gas phase, atoms numbered as in the SMILES, hydrogens last, ±0.4 kJ/mol)

conformer: shape | relative energy (kJ/mol)
1: C1-S2-C3-C4 -67°; S2-C3-C4-C5 106°; C4-C5-C6-O7 -8°; C5-C6-C8-C9 -120°; C6-C8-C9-C10 61° | 0.00
2: C1-S2-C3-C4 67°; S2-C3-C4-C5 -112°; C4-C5-C6-O7 178°; C5-C6-C8-C9 178°; C6-C8-C9-C10 180° | 1.82
3: C1-S2-C3-C4 67°; S2-C3-C4-C5 -111°; C4-C5-C6-O7 179°; C5-C6-C8-C9 -83°; C6-C8-C9-C10 178° | 3.85
4: C1-S2-C3-C4 70°; S2-C3-C4-C5 9°; C4-C5-C6-O7 4°; C5-C6-C8-C9 -105°; C6-C8-C9-C10 62° | 4.58